Molecules relaxed and distorted, computed positions (Å). Atoms in the order of the SMILES, hydrogens last

**C=C[C@H](N/C=C/[N+](=O)[O-])C(C)=O**

7.179 eV higher:
22
positions
C 1.888 0.878 -1.248
C 1.428 0.271 0.001
C 0.319 -0.619 0.183
N -0.667 -0.222 1.182
C -1.434 0.811 0.969
C -1.626 1.851 -0.103
N -2.545 2.744 -0.122
O -2.639 3.452 -1.087
O -3.302 2.855 0.902
C 0.665 -1.966 0.638
C 1.510 -2.737 -0.502
O 0.504 -2.262 1.582
H 1.319 0.531 -2.064
H 2.711 1.551 -1.367
H 2.035 0.745 0.957
H -0.316 -0.504 -0.792
H -0.807 -0.658 2.011
H -2.231 1.195 1.819
H -0.948 1.715 -1.038
H 2.156 -2.242 -0.993
H 2.054 -3.807 0.049
H 0.586 -3.175 -1.099

Relaxed:
22
positions
C 1.792 0.820 -1.162
C 1.400 0.317 0.005
C 0.211 -0.596 0.170
N -0.697 -0.126 1.177
C -1.541 0.910 1.000
C -1.603 1.697 -0.091
N -2.566 2.754 -0.125
O -2.581 3.443 -1.142
O -3.316 2.926 0.833
C 0.684 -1.994 0.581
C 1.431 -2.787 -0.449
O 0.441 -2.415 1.689
H 1.256 0.601 -2.078
H 2.652 1.470 -1.234
H 1.930 0.556 0.920
H -0.302 -0.684 -0.796
H -0.778 -0.711 1.993
H -2.221 1.114 1.815
H -0.985 1.654 -0.968
H 2.166 -2.169 -0.959
H 1.907 -3.641 0.021
H 0.719 -3.138 -1.198

**C=CCN/C=C\[S@](C)=O**

0.974 eV higher:
20
positions
C -3.265 -0.305 1.411
C -2.442 -0.704 0.428
C -1.092 -1.366 0.617
N -0.044 -0.690 0.147
C 0.371 0.528 0.636
C 1.477 1.248 0.444
S 2.815 0.567 -0.424
C 2.407 1.028 -2.067
O 2.737 -0.949 -0.342
H -3.003 -0.587 2.352
H -4.172 0.096 1.293
H -2.591 -0.434 -0.642
H -1.118 -2.294 0.071
H -0.975 -1.591 1.701
H 0.819 -1.159 -0.251
H -0.419 1.046 1.108
H 1.623 2.201 0.924
H 2.429 2.087 -2.207
H 1.403 0.603 -2.318
H 3.076 0.576 -2.789

Relaxed:
20
positions
C -3.243 -0.345 1.387
C -2.412 -0.674 0.399
C -1.114 -1.389 0.610
N 0.005 -0.638 0.060
C 0.308 0.583 0.583
C 1.472 1.250 0.426
S 2.858 0.554 -0.398
C 2.407 1.009 -2.080
O 2.731 -0.936 -0.349
H -3.008 -0.581 2.417
H -4.180 0.157 1.193
H -2.654 -0.420 -0.626
H -1.135 -2.345 0.087
H -0.980 -1.601 1.676
H 0.823 -1.167 -0.227
H -0.486 1.048 1.156
H 1.627 2.214 0.886
H 2.399 2.094 -2.158
H 1.424 0.598 -2.297
H 3.159 0.585 -2.742